Calculated geometry (isolated molecules, Å, at the energy minimum)

**CN(C)c1cccc2cc(S)[nH]c12, C10H12N2S**

25
CN(C)c1cccc2cc(S)[nH]c12
H -2.358 -0.831 -2.826
H -0.403 -1.559 3.079
H 2.260 -0.229 2.521
C -1.819 -0.683 -1.900
H 0.252 -0.089 3.815
C -0.067 0.383 -0.606
C -0.327 -0.468 2.974
H 1.674 -1.707 1.730
C -1.501 -1.166 0.467
H -3.031 -2.026 -0.771
C -0.119 1.101 -2.767
C -2.192 -1.345 -0.750
H 2.166 -0.315 0.756
H 1.424 1.775 -0.049
H 3.008 2.303 -2.857
C 1.680 -0.610 1.682
C -0.417 -0.309 0.565
C 0.868 1.769 -2.093
H -0.362 1.237 -3.806
S 1.918 3.054 -2.647
H -1.326 -0.040 3.016
H -1.831 -1.716 1.336
C -0.737 0.210 -1.831
N 0.327 -0.063 1.745
N 0.913 1.325 -0.786

Rotational constants (GHz): 1.143, 0.502, 0.364

**CC(C)[C@@H](Br)CCF, C6H12BrF**

20
CC(C)[C@@H](Br)CCF
H 2.785 -1.225 -0.861
C -1.954 -0.527 1.269
C -0.976 0.299 0.445
H -2.312 -1.382 0.698
H 1.428 1.369 -0.019
H -0.676 1.164 1.050
H -1.927 -0.010 -1.472
C -1.633 0.818 -0.827
Br 0.038 -2.095 -0.828
H 3.499 0.403 -0.963
H -2.529 1.384 -0.575
C 0.335 -0.442 0.202
H -1.485 -0.901 2.179
C 2.772 -0.220 -0.444
H -0.973 1.475 -1.392
H 0.724 -0.806 1.150
H 1.124 0.544 -1.548
F 3.177 -0.314 0.885
C 1.394 0.389 -0.502
H -2.814 0.078 1.553

Rotational constants (GHz): 1.502, 0.984, 0.735

**C=C[C@@H](CC(=O)O)[S@@](C)=O, C6H10O3S**

20
C=C[C@@H](CC(=O)O)[S@@](C)=O
H 1.817 -0.270 2.127
C 1.949 -0.392 -1.419
C -2.395 -0.958 0.171
C 1.526 0.768 2.026
C -0.122 0.197 0.244
C -1.653 0.364 0.299
H 2.009 1.486 2.672
H 0.307 2.186 1.077
H -1.932 0.784 1.261
O -3.105 -1.372 1.049
H -1.994 1.046 -0.484
H 1.695 -1.438 -1.258
O -2.201 -1.645 -0.954
H 2.582 -0.007 -0.623
S 0.431 0.553 -1.468
O -0.490 -0.192 -2.384
C 0.592 1.143 1.154
H 2.435 -0.265 -2.383
H -1.612 -1.153 -1.571
H 0.161 -0.834 0.465

Rotational constants (GHz): 1.442, 0.922, 0.640

**C=C[C@@H](CC(=O)O)[S@](C)=O, C6H10O3S**

20
C=C[C@@H](CC(=O)O)[S@](C)=O
C 0.614 -0.905 1.777
H -3.248 0.468 0.257
H 1.385 -0.204 1.470
H -0.098 1.029 -2.218
C 1.612 0.743 -1.010
S -0.194 -1.671 0.366
C -0.739 -0.180 -0.589
H -1.600 -0.569 -1.135
C -2.466 1.107 0.646
H -0.419 1.579 0.700
H 2.109 -1.078 -0.759
O 0.890 -2.308 -0.452
H 1.061 -1.736 2.317
C 0.321 0.224 -1.619
H -2.761 1.910 1.305
H -0.143 -0.426 2.393
C -1.188 0.919 0.316
O 2.520 -0.186 -0.691
H 0.531 -0.629 -2.261
O 1.814 1.913 -0.812

Rotational constants (GHz): 1.317, 1.139, 0.788